## Bonds broken and formed (computed, gas phase, 298.15 K, bond dissociation enthalpies in kJ/mol, from a machine-learned potential, ±2 kJ/mol)

CC1CN(CO)CCO1 + water, O → methanol, CO + OCN1CCOCC1
Broken: C-C in CC1CN(CO)CCO1 376, O-H in water, O 496
Formed: C-O in methanol, CO 384, C-H in OCN1CCOCC1 406
ΔH = 872 - 790 = 82 kJ/mol

CC(C)(C)c1ccc(C=O)s1 + chloromethane, CCl → acetaldehyde, CC=O + CC(C)(C)c1ccc(Cl)s1
Broken: C-C in CC(C)(C)c1ccc(C=O)s1 439, C-Cl in chloromethane, CCl 350
Formed: C-C in acetaldehyde, CC=O 353, C-Cl in CC(C)(C)c1ccc(Cl)s1 410
ΔH = 789 - 763 = 26 kJ/mol